Reaction energies, calculated (isolated molecules, 298.15 K, ±0.6 kcal/mol)

{"reaction": "COC1CN(C2CC2)CCO1 + [H][H] (hydrogen) -> CCCN1CCOC(OC)C1", "type": "opening of the three-membered ring with hydrogen", "heat_of_reaction_kcal_per_mol": -34.4, "delta_g_kcal_per_mol": -26.7}